A relaxed molecule, calculated positions (bohr). Atoms in the order of the SMILES, hydrogens last

C=CCC(=O)O[C@H](C)Cc1ccc(C)cc1:

34
C=CCC(=O)O[C@H](C)Cc1ccc(C)cc1
C -2.066 -9.234 6.540
C -1.615 -6.776 6.832
C -3.267 -4.755 5.750
C -1.783 -2.808 4.287
O 0.398 -2.270 4.672
O -3.238 -1.694 2.533
C -2.053 0.292 1.068
C -4.173 1.952 0.128
C -0.502 -0.900 -1.052
C 1.038 1.044 -2.436
C 0.343 1.916 -4.817
C 1.753 3.771 -6.041
C 3.893 4.807 -4.916
C 5.446 6.780 -6.241
C 4.586 3.930 -2.526
C 3.185 2.081 -1.303
H -0.837 -10.640 7.364
H -3.676 -9.901 5.471
H 0.018 -6.144 7.887
H -4.740 -5.540 4.551
H -4.212 -3.715 7.267
H -0.797 1.333 2.322
H -3.407 3.489 -1.003
H -5.472 0.858 -1.037
H -5.221 2.748 1.708
H -1.786 -1.863 -2.349
H 0.744 -2.312 -0.218
H -1.316 1.137 -5.730
H 1.177 4.418 -7.893
H 4.467 7.507 -7.897
H 5.854 8.363 -4.988
H 7.251 6.001 -6.861
H 6.246 4.708 -1.615
H 3.760 1.420 0.546